**Effects of one substituent, calculated (gas phase, 298.15 K, ±0.5 kcal/mol)**

Bond dissociation enthalpy:

| substituent | molecule | product | bond dissociation enthalpy (kcal/mol) |
| --- | --- | --- | --- |
| hydroxy | O=C(CF)Nc1cccc(O)c1 | O=C(CF)[N]c1cccc(O)c1 + [H] | 101.2 |
| acetamido | CC(=O)Nc1cccc(NC(=O)CF)c1 | CC(=O)Nc1cccc([N]C(=O)CF)c1 + [H] | 101.5 |
| ethyl | CCc1cccc(NC(=O)CF)c1 | CCc1cccc([N]C(=O)CF)c1 + [H] | 99.8 |
| mercapto | O=C(CF)Nc1cccc(S)c1 | O=C(CF)[N]c1cccc(S)c1 + [H] | 101.0 |
| carbamoyl | NC(=O)c1cccc(NC(=O)CF)c1 | NC(=O)c1cccc([N]C(=O)CF)c1 + [H] | 100.9 |
| isopropyl | CC(C)c1cccc(NC(=O)CF)c1 | CC(C)c1cccc([N]C(=O)CF)c1 + [H] | 99.8 |
| benzyl | O=C(CF)Nc1cccc(Cc2ccccc2)c1 | O=C(CF)[N]c1cccc(Cc2ccccc2)c1 + [H] | 99.5 |
| chloro | O=C(CF)Nc1cccc(Cl)c1 | O=C(CF)[N]c1cccc(Cl)c1 + [H] | 102.5 |

Hydration of the carbonyl group with O:

| substituent | molecule | product | reaction enthalpy (kcal/mol) |
| --- | --- | --- | --- |
| chloro | NC(=O)c1cccc(C(=O)CCl)c1 | NC(=O)c1cccc(C(O)(O)CCl)c1 | -7.2 |
| tert-butyl | CC(C)(C)CC(=O)c1cccc(C(N)=O)c1 | CC(C)(C)CC(O)(O)c1cccc(C(N)=O)c1 | -1.0 |
| fluoro | NC(=O)c1cccc(C(=O)CF)c1 | NC(=O)c1cccc(C(O)(O)CF)c1 | -7.6 |
| vinyl | C=CCC(=O)c1cccc(C(N)=O)c1 | C=CCC(O)(O)c1cccc(C(N)=O)c1 | -5.7 |
| trifluoromethyl | NC(=O)c1cccc(C(=O)CC(F)(F)F)c1 | NC(=O)c1cccc(C(O)(O)CC(F)(F)F)c1 | -4.6 |
| carboxy | NC(=O)c1cccc(C(=O)CC(=O)O)c1 | NC(=O)c1cccc(C(O)(O)CC(=O)O)c1 | -7.3 |
| dimethylamino | CN(C)CC(=O)c1cccc(C(N)=O)c1 | CN(C)CC(O)(O)c1cccc(C(N)=O)c1 | -7.1 |
| ethyl | CCCC(=O)c1cccc(C(N)=O)c1 | CCCC(O)(O)c1cccc(C(N)=O)c1 | -3.1 |

Proton affinity:

| substituent | molecule | product | proton affinity (kcal/mol) |
| --- | --- | --- | --- |
| methylthio | CSc1cnc([N+](=O)[O-])nc1 | CSc1cnc([N+](=O)[O-])[nH+]c1 | 205.2 |
| hydroxy | O=[N+]([O-])c1ncc(O)cn1 | O=[N+]([O-])c1ncc(O)c[nH+]1 | 201.8 |
| fluoro | O=[N+]([O-])c1ncc(F)cn1 | O=[N+]([O-])c1ncc(F)c[nH+]1 | 194.4 |
| isopropyl | CC(C)c1cnc([N+](=O)[O-])nc1 | CC(C)c1cnc([N+](=O)[O-])[nH+]c1 | 206.7 |
| H | O=[N+]([O-])c1ncccn1 | O=[N+]([O-])c1nccc[nH+]1 | 200.5 |
| dimethylamino | CN(C)c1cnc([N+](=O)[O-])nc1 | CN(C)c1cnc([N+](=O)[O-])[nH+]c1 | 214.0 |
| acetamido | CC(=O)Nc1cnc([N+](=O)[O-])nc1 | CC(=O)Nc1cnc([N+](=O)[O-])[nH+]c1 | 208.6 |
| chloro | O=[N+]([O-])c1ncc(Cl)cn1 | O=[N+]([O-])c1ncc(Cl)c[nH+]1 | 196.4 |